Bonds broken and formed (computed, isolated molecules, 298.15 K, bond dissociation enthalpies in kJ/mol, from a machine-learned potential, ±2 kJ/mol)

C=CCC(=O)C=CCC(N)=O + BrBr -> NC(=O)CC=CBr + C=CCC(=O)Br; broken C-C in C=CCC(=O)C=CCC(N)=O 411.0, Br-Br in BrBr 192.5; formed C-Br in NC(=O)CC=CBr 341.3, C-Br in C=CCC(=O)Br 290.2; ΔH 603.5 - 631.5 = -28.0 kJ/mol